## Conformers, calculated (gas phase, atoms numbered as in the SMILES, hydrogens last, ±0.4 kJ/mol)

### C(#Cc1ccnnc1Cc1ccccc1)c1cocn1

| conformer | shape | ΔE (kJ/mol) |
| --- | --- | --- |
| 1 | N7-C8-C9-C10 -102°; C8-C9-C10-C11 60° | 0.00 |
| 2 | N7-C8-C9-C10 108°; C8-C9-C10-C11 -48° | 1.59 |
| 3 | N7-C8-C9-C10 -100°; C8-C9-C10-C11 -118° | 4.03 |
| 4 | N7-C8-C9-C10 98°; C8-C9-C10-C11 -63° | 4.06 |

### C(#Cc1ccoc1)/N=N/[C@]12CNCS[C@H]1C[C@@H]1CCCSC[C@H]1C2

| conformer | shape | ΔE (kJ/mol) |
| --- | --- | --- |
| 1 | N8-N9-C10-C11 -12° | 0.00 |
| 2 | N8-N9-C10-C11 -12° | 0.02 |
| 3 | N8-N9-C10-C11 177° | 2.08 |
| 4 | N8-N9-C10-C11 85° | 15.51 |

### C(#Cc1ccoc1)/N=N/[C@]12CNCS[C@@H]1C[C@H]1CCCSC[C@H]1C2

| conformer | shape | ΔE (kJ/mol) |
| --- | --- | --- |
| 1 | N8-N9-C10-C11 -12°; N9 on C10 axial; C24 on C10 equatorial; C16 on C15 equatorial; N9 on C10 axial; C11 on C10 equatorial; S14 on C15 equatorial; C18 on C17 axial; C22 on C23 equatorial | 0.00 |
| 2 | N8-N9-C10-C11 144°; N9 on C10 axial; C24 on C10 equatorial; C16 on C15 equatorial; N9 on C10 axial; C11 on C10 equatorial; S14 on C15 equatorial; C18 on C17 axial; C22 on C23 equatorial | 11.73 |
| 3 | N8-N9-C10-C11 -43°; N9 on C10 axial; C24 on C10 equatorial; C16 on C15 equatorial; N9 on C10 axial; C11 on C10 equatorial; S14 on C15 equatorial; C18 on C17 axial; C22 on C23 equatorial | 21.31 |
| 4 | N8-N9-C10-C11 -48°; N9 on C10 axial; C24 on C10 equatorial; C16 on C15 equatorial; N9 on C10 axial; C11 on C10 equatorial; S14 on C15 equatorial; C18 on C17 axial; C22 on C23 equatorial | 21.47 |

### C(#Cc1ccoc1)/N=N/[C@]12CNCS[C@@H]1C[C@@H]1CCCSC[C@H]1C2

| conformer | shape | ΔE (kJ/mol) |
| --- | --- | --- |
| 1 | N8-N9-C10-C11 -18°; N9 on C10 axial; C24 on C10 equatorial; C16 on C15 equatorial; N9 on C10 axial; C11 on C10 equatorial; S14 on C15 equatorial; C18 on C17 equatorial; C22 on C23 equatorial | 0.00 |
| 2 | N8-N9-C10-C11 -15°; N9 on C10 axial; C24 on C10 equatorial; C16 on C15 equatorial; N9 on C10 axial; C11 on C10 equatorial; S14 on C15 equatorial; C18 on C17 equatorial; C22 on C23 equatorial | 0.01 |
| 3 | N8-N9-C10-C11 -18°; N9 on C10 axial; C24 on C10 equatorial; C16 on C15 equatorial; N9 on C10 axial; C11 on C10 equatorial; S14 on C15 equatorial; C18 on C17 equatorial; C22 on C23 equatorial | 6.20 |
| 4 | N8-N9-C10-C11 149°; N9 on C10 axial; C24 on C10 equatorial; C16 on C15 equatorial; N9 on C10 axial; C11 on C10 equatorial; S14 on C15 equatorial; C18 on C17 equatorial; C22 on C23 equatorial | 9.77 |
| 5 | N8-N9-C10-C11 -46°; N9 on C10 axial; C24 on C10 equatorial; C16 on C15 equatorial; N9 on C10 axial; C11 on C10 equatorial; S14 on C15 equatorial; C18 on C17 equatorial; C22 on C23 equatorial | 15.11 |

### C(#Cc1ccoc1)/N=N\[C@]12CNCS[C@H]1C[C@@H]1CCCSC[C@H]1C2

| conformer | shape | ΔE (kJ/mol) |
| --- | --- | --- |
| 1 | N8-N9-C10-C11 -68°; N9 on C10 equatorial; C24 on C10 axial; C16 on C15 equatorial; N9 on C10 axial; C11 on C10 equatorial; S14 on C15 axial; C18 on C17 equatorial; C22 on C23 equatorial | 0.00 |
| 2 | N8-N9-C10-C11 -71°; N9 on C10 equatorial; C24 on C10 axial; C16 on C15 equatorial; N9 on C10 axial; C11 on C10 equatorial; S14 on C15 axial; C18 on C17 equatorial; C22 on C23 equatorial | 0.22 |

### C(#Cc1cnc(Cc2ccc3c(c2)CCC3)o1)OCc1ncns1

| conformer | shape | ΔE (kJ/mol) |
| --- | --- | --- |
| 1 | N5-C6-C7-C8 120°; C6-C7-C8-C9 -85°; C1-O18-C19-C20 -68°; O18-C19-C20-N21 -124° | 0.00 |
| 2 | N5-C6-C7-C8 -103°; C6-C7-C8-C9 71°; C1-O18-C19-C20 -178°; O18-C19-C20-N21 -176° | 6.37 |
| 3 | N5-C6-C7-C8 102°; C6-C7-C8-C9 -69°; C1-O18-C19-C20 176°; O18-C19-C20-N21 179° | 6.46 |
| 4 | N5-C6-C7-C8 -98°; C6-C7-C8-C9 -116°; C1-O18-C19-C20 77°; O18-C19-C20-N21 -169° | 6.47 |
| 5 | N5-C6-C7-C8 -104°; C6-C7-C8-C9 -103°; C1-O18-C19-C20 -75°; O18-C19-C20-N21 167° | 6.56 |